Vibrations (computed, isolated molecules, harmonic)

CC(=O)C[C@@H]1CCC=C[C@@H]1CC(=O)O, C11H16O3:

Frequencies (harmonic, cm-1): 37, 41, 53, 81, 94, 112, 140, 152, 192, 231, 274, 303, 404, 411, 421, 458, 512, 533, 544, 571, 596, 644, 665, 720, 748, 805, 814, 868, 888, 901, 918, 976, 989, 1002, 1011, 1036, 1048, 1075, 1100, 1113, 1140, 1159, 1168, 1203, 1222, 1241, 1266, 1268, 1304, 1308, 1348, 1351, 1354, 1378, 1388, 1398, 1403, 1425, 1428, 1467, 1472, 1482, 1484, 1494, 1502, 1701, 1765, 1814, 3009, 3015, 3029, 3031, 3038, 3044, 3052, 3064, 3077, 3104, 3107, 3113, 3158, 3165, 3187, 3768
Zero-point energy: 672 kJ/mol
Entropy at 298.15 K (vibrations below 60 cm^-1 counted as 60): 502.5 J/(mol K)
Rotational constants (GHz): 0.693, 0.615, 0.391

CC(=O)C[C@@H]1CCC=C[C@H]1CC(=O)O, C11H16O3:

Frequencies (harmonic, cm-1): 34, 36, 51, 64, 90, 116, 143, 167, 198, 259, 288, 300, 336, 403, 432, 472, 508, 537, 552, 559, 609, 636, 668, 716, 763, 796, 832, 865, 887, 895, 940, 944, 966, 986, 997, 1017, 1046, 1082, 1094, 1122, 1141, 1161, 1168, 1188, 1192, 1222, 1256, 1268, 1287, 1314, 1348, 1350, 1364, 1383, 1391, 1400, 1418, 1423, 1436, 1457, 1464, 1474, 1486, 1490, 1506, 1702, 1773, 1812, 3010, 3019, 3035, 3038, 3042, 3047, 3057, 3065, 3071, 3100, 3112, 3112, 3141, 3162, 3167, 3769
Zero-point energy: 671 kJ/mol
Entropy at 298.15 K (vibrations below 60 cm^-1 counted as 60): 503.8 J/(mol K)
Rotational constants (GHz): 0.886, 0.466, 0.359

CC(=O)C[C@@H]1CCC=C[C@@H]1Cl, C9H13ClO:

Frequencies (harmonic, cm-1): 37, 55, 104, 125, 141, 203, 233, 260, 302, 323, 435, 448, 478, 493, 551, 614, 655, 742, 764, 805, 836, 887, 907, 961, 975, 981, 994, 1031, 1076, 1084, 1110, 1139, 1169, 1189, 1226, 1237, 1266, 1277, 1302, 1342, 1377, 1379, 1387, 1399, 1419, 1429, 1456, 1474, 1482, 1486, 1498, 1700, 1771, 3016, 3022, 3025, 3036, 3041, 3069, 3083, 3087, 3112, 3130, 3163, 3163, 3188
Zero-point energy: 533 kJ/mol
Entropy at 298.15 K (vibrations below 60 cm^-1 counted as 60): 440.3 J/(mol K)
Rotational constants (GHz): 1.534, 0.659, 0.571

CC(=O)C[C@@H]1CCC=C[C@H]1Cl, C9H13ClO:

Frequencies (harmonic, cm-1): 30, 72, 77, 98, 118, 202, 216, 277, 302, 363, 388, 406, 473, 492, 544, 609, 657, 755, 777, 804, 845, 889, 916, 958, 964, 992, 994, 1018, 1068, 1111, 1114, 1139, 1182, 1185, 1224, 1228, 1261, 1277, 1294, 1335, 1371, 1380, 1385, 1398, 1419, 1426, 1456, 1475, 1483, 1487, 1496, 1698, 1773, 3015, 3019, 3027, 3044, 3050, 3060, 3069, 3073, 3106, 3115, 3164, 3164, 3190
Zero-point energy: 532 kJ/mol
Entropy at 298.15 K (vibrations below 60 cm^-1 counted as 60): 446.6 J/(mol K)
Rotational constants (GHz): 1.291, 0.666, 0.479

CC(=O)C[C@@H]1CCC=C[C@H]1F, C9H13FO:

Frequencies (harmonic, cm-1): 24, 77, 88, 97, 125, 214, 230, 291, 311, 380, 436, 451, 478, 494, 570, 613, 686, 761, 805, 838, 891, 894, 928, 965, 991, 998, 1028, 1056, 1078, 1113, 1122, 1140, 1186, 1191, 1221, 1246, 1274, 1298, 1337, 1349, 1379, 1384, 1392, 1402, 1428, 1433, 1457, 1475, 1483, 1487, 1499, 1704, 1773, 3014, 3017, 3019, 3026, 3045, 3056, 3067, 3071, 3106, 3116, 3162, 3164, 3186
Zero-point energy: 536 kJ/mol
Entropy at 298.15 K (vibrations below 60 cm^-1 counted as 60): 436.7 J/(mol K)
Rotational constants (GHz): 1.886, 0.697, 0.554

CC(=O)C[C@@H]1CCC=C[C@H]1[SiH3], C9H16OSi:

Frequencies (harmonic, cm-1): 24, 62, 83, 96, 125, 144, 170, 183, 244, 289, 332, 419, 445, 467, 477, 546, 592, 604, 642, 688, 759, 787, 842, 859, 865, 908, 932, 941, 962, 966, 970, 988, 993, 1007, 1048, 1076, 1109, 1118, 1158, 1183, 1189, 1218, 1243, 1262, 1306, 1332, 1363, 1378, 1381, 1395, 1416, 1431, 1450, 1474, 1486, 1488, 1500, 1690, 1772, 2242, 2244, 2252, 3012, 3014, 3026, 3036, 3044, 3046, 3059, 3064, 3084, 3114, 3147, 3163, 3171
Zero-point energy: 596 kJ/mol
Entropy at 298.15 K (vibrations below 60 cm^-1 counted as 60): 466.3 J/(mol K)
Rotational constants (GHz): 1.228, 0.706, 0.542